Tautomers (computed, isolated molecules, 298.15 K, ±0.5 kcal/mol)

tautomer A: tautomer B | ΔH (A to B) (kcal/mol) | ΔG (A to B) (kcal/mol) | B at equilibrium (%)
- C=C(O)Oc1cccc2ccc(Cl)cc12: CC(=O)Oc1cccc2ccc(Cl)cc12 | -24.1 | -24.6 | >99
- COC(=O)Cc1cc(=O)o[nH]1: COC(=O)Cc1cc(O)on1 | 2.4 | 1.9 | 4
- COC(O)=Cc1cc(O)on1: COC(=O)Cc1cc(O)on1 | -14.8 | -15.5 | >99
- COC(=O)CC1=NOC(=O)C1: COC(=O)Cc1cc(O)on1 | 6.2 | 6.3 | <1
- COC(=O)C=C1C=C(O)ON1: COC(=O)Cc1cc(O)on1 | -15.9 | -16.7 | >99
- O=C(OC=CO)c1cccc(Br)c1: O=CCOC(=O)c1cccc(Br)c1 | -6.7 | -6.4 | >99
- COCN=C(O)OCC(F)(F)F: COCNC(=O)OCC(F)(F)F | -17.9 | -18.5 | >99